# Geometry and vibrations (computed, gas phase, Å, at the energy minimum)

## CCO[C@H](Cc1ncsn1)[C@@H]1C[C@H](NO)CCS1, C11H19N3O2S2

37
CCO[C@H](Cc1ncsn1)[C@@H]1C[C@H](NO)CCS1
O 1.8335 -4.1797 -1.9683
C 0.1329 1.3616 0.1565
H 2.0924 0.3951 3.4196
C 0.8632 -2.0957 -1.4693
N -2.9234 0.7372 0.6788
H 1.9824 -0.3184 -0.9897
N 1.9963 -2.9776 -1.1895
H -1.4431 -1.3828 -2.8453
C 0.6761 -1.8063 -2.9535
H 2.8231 -2.5498 -1.5995
H -1.4370 2.4785 -0.8198
C 0.9758 1.8641 2.3194
H 0.5524 -2.7494 -3.4865
C -2.1665 1.8163 1.0610
S -3.6535 1.5649 2.9333
H 1.8505 2.3242 1.8447
H -0.0256 -2.6116 -1.0934
H -1.0130 -0.3627 -0.3950
H 0.4793 0.7234 4.0630
H 1.2316 -1.1156 0.3959
H 0.9990 1.9094 -0.2412
N -2.4160 2.3841 2.2233
H -0.7498 3.2916 0.5864
C -0.5266 -0.9132 -3.2075
O 0.4353 0.8809 1.4504
H 1.7806 1.8945 4.3067
H -4.5104 -0.3156 1.5799
C -3.7885 0.4849 1.6245
C -1.0648 2.3280 0.1931
H -0.6520 -0.7131 -4.2704
S -0.3599 0.7072 -2.4287
C 1.3578 1.1757 3.6065
C -0.0970 0.1332 -0.7236
H 1.8713 -4.8609 -1.2944
H 0.2389 2.6473 2.5147
H 1.5759 -1.3167 -3.3375
C 1.0787 -0.8332 -0.6447

Harmonic vibrations (cm^-1): 23, 26, 40, 50, 74, 92, 98, 100, 139, 160, 201, 206, 243, 250, 259, 274, 287, 312, 343, 378, 403, 434, 444, 474, 511, 525, 569, 587, 643, 692, 703, 730, 802, 817, 822, 829, 850, 875, 880, 893, 909, 923, 938, 956, 992, 1013, 1031, 1057, 1073, 1082, 1104, 1125, 1148, 1151, 1157, 1170, 1191, 1215, 1230, 1246, 1260, 1269, 1293, 1310, 1315, 1324, 1325, 1342, 1349, 1368, 1372, 1390, 1402, 1408, 1409, 1431, 1448, 1472, 1480, 1481, 1492, 1495, 1495, 1508, 1525, 1532, 2973, 2992, 3011, 3024, 3035, 3043, 3048, 3051, 3062, 3076, 3095, 3107, 3108, 3130, 3131, 3134, 3231, 3450, 3841
Zero-point energy: 192.7 kcal/mol
Entropy at 298.15 K (vibrations below 60 cm^-1 counted as 60): 590.4 J/(mol K)
Rotational constants (GHz): 0.519, 0.189, 0.172

## CCO[C@H](Cl)[P@](C)CC[P@](C)Nc1nnn(C(F)F)n1, C9H18ClF2N5OP2

38
CCO[C@H](Cl)[P@](C)CC[P@](C)Nc1nnn(C(F)F)n1
H -2.5557 -0.7993 2.4407
H -1.2821 1.4909 2.6639
N 3.7236 2.3387 0.5325
N 0.8804 0.4723 1.0042
H 0.1857 0.2113 0.3171
H -1.2672 0.6548 -3.2541
C -0.2923 0.5727 -2.7781
H 0.1172 -2.0932 1.8499
C -3.8458 -1.6604 -0.0858
P 0.7201 0.0391 2.6710
F 3.3597 3.1075 -2.6632
C -1.7849 -1.0255 1.7021
H -0.2095 1.3297 -2.0011
F 4.5897 1.3392 -2.4928
H -4.6148 -1.5288 0.6750
P -2.3938 -2.4529 0.7032
H 4.9604 3.0156 -1.4643
O -1.1115 -1.0088 -1.2031
N 2.8327 1.8191 1.3267
C -0.4075 1.3409 3.2953
N 2.2763 1.2316 -0.7638
H -0.2251 -1.5710 -2.9813
H -4.2397 -2.3164 -0.8591
H -0.2031 -2.6791 -0.4357
H -3.5947 -0.6951 -0.5222
H 0.4813 0.7724 -3.5172
C 4.1358 2.4078 -1.8246
H -0.7290 1.0692 4.3023
N 3.3737 1.9886 -0.6924
H -1.7146 -0.1536 1.0491
H 0.1525 2.2727 3.3599
H -0.6477 -1.7943 3.3816
C -1.1882 -2.2949 -0.7121
Cl -1.7618 -3.4644 -1.9864
C 1.9590 1.1446 0.5226
H 0.8831 -0.9244 -1.7532
C -0.4591 -1.3468 2.4044
C -0.1034 -0.8098 -2.2109

Harmonic vibrations (cm^-1): 12, 22, 31, 39, 56, 65, 77, 83, 102, 108, 123, 129, 148, 169, 174, 183, 200, 214, 230, 243, 252, 269, 289, 320, 329, 358, 382, 393, 414, 432, 468, 494, 498, 618, 652, 678, 681, 688, 708, 724, 740, 772, 786, 795, 827, 842, 861, 880, 898, 907, 914, 919, 928, 1004, 1038, 1054, 1106, 1118, 1123, 1150, 1153, 1156, 1189, 1209, 1222, 1234, 1261, 1290, 1300, 1307, 1318, 1321, 1335, 1351, 1388, 1407, 1418, 1436, 1447, 1459, 1462, 1466, 1470, 1477, 1479, 1488, 1492, 1502, 1533, 1617, 3028, 3029, 3030, 3040, 3041, 3042, 3054, 3078, 3092, 3095, 3119, 3129, 3132, 3136, 3140, 3143, 3160, 3538
Zero-point energy: 182.9 kcal/mol
Entropy at 298.15 K (vibrations below 60 cm^-1 counted as 60): 684.1 J/(mol K)
Rotational constants (GHz): 0.353, 0.152, 0.116